Deprotonation enthalpies, computed (gas phase, 298.15 K, ±0.02 eV):

**C=CC(OCC=Cc1ccncc1)C(C)=O**

ion formed	atom	deprotonation enthalpy (eV)
C=C[C-](OCC=Cc1ccncc1)C(C)=O	C	14.971
C=CC(OCC=Cc1ccncc1)C([CH2-])=O	C	15.450

**CC(=O)c1cc2cccc(N)c2[nH]1**

ion formed	atom	deprotonation enthalpy (eV)
CC(=O)c1cc2cccc(N)c2[n-]1	N	14.716
CC(=O)c1cc2cccc([NH-])c2[nH]1	N	15.409
[CH2-]C(=O)c1cc2cccc(N)c2[nH]1	C	15.466

**NC(=S)Nc1ccc(Cl)cc1**

ion formed	atom	deprotonation enthalpy (eV)
NC(=S)[N-]c1ccc(Cl)cc1	N	14.494
[NH-]C(=S)Nc1ccc(Cl)cc1	N	14.521

**C#CC1CCC(C=O)CC1**

ion formed	atom	deprotonation enthalpy (eV)
C#CC1CC[C-](C=O)CC1	C	15.600
[C-]#CC1CCC(C=O)CC1	C	16.187